## Reaction energies (calculated, isolated molecules, 298.15 K, from a machine-learned potential, ±0.7 kcal/mol)

reaction: type | heat of reaction (kcal/mol)
- O=CN(CC1CO1)CC(F)(F)F + chlorine, ClCl = O=CN(CC1CO1)C(Cl)C(F)(F)F + hydrogen chloride, Cl: chlorination of a saturated carbon | -24.5
- O=CN(CC1CO1)CC(F)(F)F + water, O = O=CN(CC(O)CO)CC(F)(F)F: opening of the epoxide with water | -23.1
- O=CN(CC1CO1)CC(F)(F)F + hydrogen peroxide, OO = O=C(O)N(CC1CO1)CC(F)(F)F + water, O: oxidation of the C(=O)-H group with hydrogen peroxide | -82.4
- O=CN(CC1CO1)CC(F)(F)F + water, O = FC(F)(F)CNCC1CO1 + formic acid, O=CO: hydrolysis of the C(=O)-N bond | 7.2
- O=CN(CCC(=O)O)CC(F)(F)F + methylamine, CN = CNC(=O)CCN(C=O)CC(F)(F)F + water, O: condensation of the acid with methylamine | -9.7
- O=CN(CCC(=O)O)CC(F)(F)F + methanol, CO = COC(=O)CCN(C=O)CC(F)(F)F + water, O: esterification with methanol | -5.2
- O=CN(CCC(=O)O)CC(F)(F)F = CCN(C=O)CC(F)(F)F + carbon dioxide, O=C=O: loss of carbon dioxide | -6.9
- O=CN(CCC(=O)O)CC(F)(F)F + chlorine, ClCl = O=CN(CCC(=O)O)C(Cl)C(F)(F)F + hydrogen chloride, Cl: chlorination of a saturated carbon | -25.9
- O=CN(CCCO)CC(F)(F)F + water, O = formic acid, O=CO + OCCCNCC(F)(F)F: hydrolysis of the C(=O)-N bond | 8.6
- O=CN(CCCO)CC(F)(F)F = O=CCCN(C=O)CC(F)(F)F + hydrogen, [H][H]: loss of hydrogen from the alcohol | 18.6
- O=CN(CCCO)CC(F)(F)F = C=CCN(C=O)CC(F)(F)F + water, O: loss of water | 10.0
- O=CN(CCCO)CC(F)(F)F + methane, C = CC(F)(F)F + CN(C=O)CCCO: exchange of groups with methane | -3.5
- O=CN(CCO)CC1CO1 + water, O = formic acid, O=CO + OCCNCC1CO1: hydrolysis of the C(=O)-N bond | 7.3
- O=CN(CCO)CC1CO1 + chlorine, ClCl = O=CN(CC1CO1)C(Cl)CO + hydrogen chloride, Cl: chlorination of a saturated carbon | -34.4
- O=CN(CCO)CC1CO1 = C=CN(C=O)CC1CO1 + water, O: loss of water | 5.5
- O=CN(CCO)CC1CO1 + methane, C = methyloxirane, CC1CO1 + CN(C=O)CCO: exchange of groups with methane | 3.3
- O=CN(CCc1ccccc1)CC1CCC1 + methane, C = ethylbenzene, CCc1ccccc1 + CN(C=O)CC1CCC1: exchange of groups with methane | 6.1
- O=CN(CCc1ccccc1)CC1CCC1 + water, O = formic acid, O=CO + c1ccc(CCNCC2CCC2)cc1: hydrolysis of the C(=O)-N bond | 10.8
- O=CN(CCc1ccccc1)CC1CCC1 + hydrogen, [H][H] = CCC(C)CN(C=O)CCc1ccccc1: opening of the four-membered ring with hydrogen | -34.8
- O=CN(CCc1ccccc1)CC1CCC1 + nitric acid, O[N+](=O)[O-] = O=CN(CCc1cccc([N+](=O)[O-])c1)CC1CCC1 + water, O: nitration of the aromatic ring with nitric acid | -30.7
- O=CN(CF)CC(F)F + chlorine, ClCl = O=CN(CC(F)F)C(F)Cl + hydrogen chloride, Cl: chlorination of a saturated carbon | -28.5
- O=CN(CF)CC(F)F + water, O = FCNCC(F)F + formic acid, O=CO: hydrolysis of the C(=O)-N bond | 3.0
- O=CN(CF)CC(F)F + methane, C = CCN(C=O)CF + FCF: exchange of groups with methane | 6.1
- O=CN(CF)CC(F)F + chlorine, ClCl = O=CN(CF)C(Cl)C(F)F + hydrogen chloride, Cl: chlorination of a saturated carbon | -26.1
- O=CN(CO)CBr + water, O = formic acid, O=CO + OCNCBr: hydrolysis of the C(=O)-N bond | 2.2
- O=CN(CO)CBr + hydrogen peroxide, OO = O=C(O)N(CO)CBr + water, O: oxidation of the C(=O)-H group with hydrogen peroxide | -82.9
- O=CN(CO)CBr + ammonia, N = NCN(C=O)CO + hydrogen bromide, Br: exchange of bromine for amino | 0.8
- O=CN(CO)CBr + chlorine, ClCl = O=CN(CBr)C(O)Cl + hydrogen chloride, Cl: chlorination of a saturated carbon | -30.3
- O=CN(CO)CC(F)(F)F + hydrogen peroxide, OO = O=C(O)N(CO)CC(F)(F)F + water, O: oxidation of the C(=O)-H group with hydrogen peroxide | -82.6
- O=CN(CO)CC(F)(F)F + water, O = formic acid, O=CO + OCNCC(F)(F)F: hydrolysis of the C(=O)-N bond | 6.2
- O=CN(CO)CC(F)(F)F = O=CN(C=O)CC(F)(F)F + hydrogen, [H][H]: loss of hydrogen from the alcohol | 9.6
- O=CN(CO)CC(F)(F)F + methane, C = CCN(C=O)CO + fluoroform, FC(F)F: exchange of groups with methane | 5.7